Bond dissociation enthalpies of OCCc1ccsn1 (calculated, gas phase, 298.15 K, from a machine-learned potential, ±0.5 kcal/mol):

bond,radicals formed,bond dissociation enthalpy (kcal/mol)
C-C,[CH2]O + [CH2]c1ccsn1,78.7
C-H,OC[CH]c1ccsn1 + [H] (hydrogen atom),90.4
C-H,O[CH]Cc1ccsn1 + [H] (hydrogen atom),94.6
C-O,[OH] (hydroxyl radical) + [CH2]Cc1ccsn1,96.9
C-C,[CH2]CO + [c]1ccsn1,105.6
O-H,[O]CCc1ccsn1 + [H] (hydrogen atom),107.0
C-H,OCCc1[c]csn1 + [H] (hydrogen atom),116.6
C-H,OCCc1c[c]sn1 + [H] (hydrogen atom),117.2